A distorted molecule: computed positions (Å) and forces (eV/Å, ±0.009); atoms in the order of the SMILES, hydrogens last

N#C[C@@H]1N[C@@H]1c1cccs1:

Energy above the relaxed shape: 1.313 eV

atom x y z Fx Fy Fz
N1 -0.553 3.026 0.343 -1.773 1.427 1.154
C2 0.174 2.376 -0.241 2.722 -1.847 -1.242
C3 1.238 1.564 -0.870 -0.709 1.314 1.836
N4 0.771 0.672 -1.869 1.326 0.155 -3.279
C5 1.192 0.021 -0.675 4.187 1.781 -0.512
C6 0.190 -0.565 0.091 -0.105 -2.347 3.748
C7 -1.129 -0.705 -0.084 -0.121 0.783 -1.163
C8 -1.715 -1.431 0.960 -8.394 0.877 -4.019
C9 -0.981 -1.851 1.895 2.767 -1.993 4.877
S10 0.612 -1.384 1.721 1.517 1.285 -2.177
H11 2.198 2.116 -0.981 -0.785 -0.727 0.111
H12 1.560 0.721 -2.564 -1.429 -0.814 0.490
H13 2.265 -0.367 -0.617 -1.737 0.226 -0.105
H14 -1.644 -0.247 -0.933 0.096 -0.402 0.365
H15 -2.891 -1.615 0.929 2.693 0.328 0.178
H16 -1.227 -2.368 2.813 -0.253 -0.047 -0.259